A relaxed molecule, calculated positions (Å). Atoms in the order of the SMILES, hydrogens last

atom x y z
C1 -2.13 2.32 2.08
O2 -1.68 1.10 1.49
C3 -0.74 1.25 0.55
O4 -0.24 2.30 0.25
C5 -0.40 -0.07 -0.10
C6 -1.26 -0.28 -1.34
O7 -2.45 -0.09 -1.46
N8 -0.43 -0.77 -2.32
C9 0.91 -0.83 -1.96
O10 1.79 -1.32 -2.62
C11 1.04 -0.16 -0.60
C12 1.99 -0.93 0.30
N13 1.53 -2.31 0.44
H14 -2.58 2.96 1.33
H15 -1.30 2.85 2.54
H16 -2.86 2.03 2.83
H17 -0.62 -0.89 0.58
H18 -0.77 -1.08 -3.22
H19 1.42 0.85 -0.78
H20 1.99 -0.46 1.28
H21 3.00 -0.85 -0.11
H22 1.97 -2.75 1.23
H23 1.81 -2.84 -0.38

SMILES: COC(=O)[C@H]1C(=O)NC(=O)[C@@H]1CN